**Tautomeric equilibria, computed (isolated molecules, 298.15 K, from a machine-learned potential, ±1.9 kJ/mol)**

tautomer A: tautomer B; ΔH (A to B) (kJ/mol); ΔG (A to B) (kJ/mol)
CC(O)=NCC(C)CCl: CC(=O)NCC(C)CCl; -56; -57
C=C(O)NCC(C)CCl: CC(=O)NCC(C)CCl; -109; -111
CSC=C(O)OC(C)CO: CSCC(=O)OC(C)CO; -100; -102
C=C(C)C(CC(N)=O)=NO: C=C(C)C(CC(N)=O)N=O; 89; 86
C=C(C)C(C=C(N)O)=NO: C=C(C)C(CC(N)=O)N=O; 19; 16
C=C(C)C(CC(=N)O)N=O: C=C(C)C(CC(N)=O)N=O; -54; -53
C=C(C)C(C=C(N)O)N=O: C=C(C)C(CC(N)=O)N=O; -85; -87
OB(O)C1CC=C(O)N1: O=C1CCC(B(O)O)N1; -105; -105
OB(O)C1CCC(O)=N1: O=C1CCC(B(O)O)N1; -39; -39
N#CC(O)C=CC(O)=C1CO1: N#CC(O)C=CC(=O)C1CO1; -71; -65
COC(=O)C1=CC(=CO)N=N1: COC(=O)c1cc(C=O)[nH]n1; -101; -101
COC(=O)C1=CC(C=O)N=N1: COC(=O)c1cc(C=O)[nH]n1; -143; -141
COC(=O)C1C=C(C=O)N=N1: COC(=O)c1cc(C=O)[nH]n1; -141; -139
COC(O)=C1C=C(C=O)N=N1: COC(=O)c1cc(C=O)[nH]n1; -122; -123